Computed positions (bohr) and forces (hartree/bohr, ±0.00018), a distorted molecule. Atoms in the order of the SMILES, hydrogens last

**N#CCCC(=O)Br**

Energy above the relaxed shape: 0.0036 hartree

atom x y z Fx Fy Fz
N1 4.950 2.311 2.510 0.0498 0.0157 0.0434
C2 3.368 1.892 1.144 -0.0429 -0.0179 -0.0373
C3 1.350 1.167 -0.551 -0.0108 0.0086 -0.0154
C4 -0.490 -0.689 0.677 0.0064 0.0002 -0.0107
C5 -2.538 -1.404 -1.117 -0.0123 -0.0054 0.0110
O6 -2.843 -0.683 -3.187 0.0009 0.0063 -0.0178
Br7 -5.018 -3.798 0.347 0.0057 0.0026 0.0009
H8 2.140 0.402 -2.307 -0.0003 -0.0012 0.0061
H9 0.340 2.886 -1.143 0.0017 -0.0056 0.0033
H10 0.413 -2.431 1.197 0.0073 -0.0075 0.0057
H11 -1.332 0.080 2.347 -0.0055 0.0042 0.0109